Bonds broken and formed (calculated, gas phase, 298.15 K, bond dissociation enthalpies in kcal/mol, from a machine-learned potential, ±0.5 kcal/mol)

CC(S)CCS(C)(=O)=O + Cl → CC(S)Cl + CCS(C)(=O)=O: ΔH 7.9 kcal/mol
  broken: C-C in CC(S)CCS(C)(=O)=O 83.2, Cl-H in Cl 103.0
  formed: C-Cl in CC(S)Cl 77.3, C-H in CCS(C)(=O)=O 101.0

CCC(C)CCC#N + N → N#CCCN + CCCC: ΔH 9.9 kcal/mol
  broken: C-C in CCC(C)CCC#N 88.8, N-H in N 107.2
  formed: C-N in N#CCCN 87.4, C-H in CCCC 98.7

CCC(C)CCC(C)=O + BrBr → CCC(Br)CCC(C)=O + CBr: ΔH -9.2 kcal/mol
  broken: C-C in CCC(C)CCC(C)=O 87.5, Br-Br in BrBr 46.0
  formed: C-Br in CCC(Br)CCC(C)=O 72.5, C-Br in CBr 70.2

CCC(C)CCC(C)C + F → CF + CCCCCC(C)C: ΔH 14.7 kcal/mol
  broken: C-C in CCC(C)CCC(C)C 87.6, F-H in F 136.3
  formed: C-F in CF 110.3, C-H in CCCCCC(C)C 98.9

CCC(C)CCC(F)(F)F + C → CC + CC(C)CCC(F)(F)F: ΔH 2.0 kcal/mol
  broken: C-C in CCC(C)CCC(F)(F)F 89.2, C-H in C 104.7
  formed: C-C in CC 90.0, C-H in CC(C)CCC(F)(F)F 101.9

CCC(C)CCCl + ClCl → Cl + CC(CCCl)CCCl: ΔH -28.7 kcal/mol
  broken: H-C in CCC(C)CCCl 100.9, Cl-Cl in ClCl 57.8
  formed: H-Cl in Cl 103.0, C-Cl in CC(CCCl)CCCl 84.4

CCC(C)CCNC(C)=O + S → CCS + CCCCNC(C)=O: ΔH 4.2 kcal/mol
  broken: C-C in CCC(C)CCNC(C)=O 86.3, S-H in S 90.9
  formed: C-S in CCS 74.3, C-H in CCCCNC(C)=O 98.7